Computed positions (Å), a relaxed molecule. Atoms in the order of the SMILES, hydrogens last

C=C[C@H](O/C=C/CF)S(C)(=O)=O

Positions:
C1 -1.954 1.453 -1.746
C2 -1.598 1.762 -0.502
C3 -0.472 1.101 0.223
O4 0.118 0.108 -0.566
C5 1.416 -0.215 -0.271
C6 2.069 -1.128 -0.982
C7 3.468 -1.485 -0.646
F8 4.332 -1.089 -1.667
S9 -1.055 0.382 1.790
C10 -2.188 -0.868 1.279
O11 0.074 -0.257 2.403
O12 -1.766 1.416 2.485
H13 -1.430 0.696 -2.309
H14 -2.775 1.969 -2.222
H15 -2.118 2.520 0.066
H16 0.259 1.841 0.567
H17 1.853 0.299 0.575
H18 1.584 -1.626 -1.812
H19 3.595 -2.562 -0.534
H20 3.790 -0.991 0.270
H21 -2.495 -1.370 2.193
H22 -1.670 -1.556 0.617
H23 -3.037 -0.402 0.789

Bonds of each atom but hydrogen, with their lengths:
C1: C2 1.330, H13 1.079, H14 1.080
C2: C1 1.330, C3 1.493, H15 1.081
C3: C2 1.493, O4 1.399, S9 1.820, H16 1.096
O4: C3 1.399, C5 1.370
C5: O4 1.370, C6 1.329, H17 1.082
C6: C5 1.329, C7 1.482, H18 1.083
C7: C6 1.482, F8 1.395, H19 1.090, H20 1.089
F8: C7 1.395
S9: C3 1.820, C10 1.763, O11 1.435, O12 1.434
C10: S9 1.763, H21 1.087, H22 1.086, H23 1.085
O11: S9 1.435
O12: S9 1.434

Double bonds: C1=C2, C5=C6, S9=O11, S9=O12

Angles: C1–C2–C3 124°, C2–C3–O4 111°, C2–C3–S9 111°, O4–C3–S9 110°, C3–O4–C5 116°, O4–C5–C6 121°, C5–C6–C7 121°, C6–C7–F8 111°, C3–S9–C10 104°, C3–S9–O11 107°, C3–S9–O12 107°, C10–S9–O11 108°, C10–S9–O12 109°, O11–S9–O12 120°